## Geometry and vibrations of COC(F)(CP(C)C)OC, C6H14FO2P, computed (gas phase, Å, at the energy minimum)

24
COC(F)(CP(C)C)OC C6H14FO2P
H -0.887 -1.893 -2.907
H 0.383 1.331 -1.308
C 0.895 -0.581 -0.534
C 0.377 0.828 -0.341
H -1.972 0.745 2.645
P -1.347 0.936 0.325
H 0.443 -0.732 -3.090
C -1.397 2.764 0.502
H -0.222 1.025 2.508
H 0.867 -3.136 0.409
H -1.117 -0.218 -2.379
C 1.676 -2.455 0.661
O 0.048 -1.450 -1.182
H 2.033 -2.656 1.665
C -0.397 -1.032 -2.466
H -1.402 3.232 -0.483
H -0.898 -0.577 2.171
H 2.492 -2.571 -0.049
H 1.083 1.350 0.308
H -0.547 3.144 1.071
F 2.063 -0.490 -1.304
O 1.215 -1.104 0.683
C -1.073 0.492 2.083
H -2.317 3.047 1.011

Frequencies (harmonic, cm-1): 24, 86, 92, 121, 133, 182, 188, 199, 210, 218, 228, 265, 279, 318, 375, 411, 513, 575, 662, 687, 726, 745, 800, 811, 836, 890, 931, 968, 990, 1033, 1100, 1129, 1187, 1188, 1209, 1225, 1256, 1299, 1318, 1333, 1333, 1454, 1464, 1467, 1477, 1478, 1481, 1485, 1504, 1510, 1520, 1521, 3024, 3031, 3042, 3054, 3061, 3110, 3112, 3115, 3121, 3126, 3142, 3148, 3160, 3166
Zero-point energy: 125.6 kcal/mol
Entropy at 298.15 K (vibrations below 60 cm^-1 counted as 60): 470.7 J/(mol K)
Rotational constants (GHz): 1.646, 0.779, 0.664